# Proton affinities (calculated, isolated molecules, 298.15 K, from a machine-learned potential, ±0.02 eV)

## COC1CC(C(N)=O)CCC1=O

ion formed: atom, proton affinity (eV)
- COC1CC(C(N)=[OH+])CCC1=O: O, 9.530

## Fc1cc(F)c(S)cn1

- Fc1cc(F)c(S)c[nH+]1: N, 9.009
- Fc1cc(F)c([SH2+])cn1: S, 7.683

## O=NC(S)CCCO

- O=NC(S)CCC[OH2+]: O, 8.602
- O=NC([SH2+])CCCO: S, 8.291